## Reaction energies (calculated, isolated molecules, 298.15 K, machine-learned potential, ±2 kJ/mol)

reaction,reaction enthalpy (kJ/mol)
COC(=O)CCCl + ClCl = COC(=O)C(Cl)CCl + Cl,-107
COC(=O)CCCl = C=CC(=O)OC + Cl,59
COC(=O)CF + O = CO + O=C(O)CF,21
COC(=O)CF + ClCl = COC(=O)C(F)Cl + Cl,-112